# Proton affinities, computed (gas phase, 298.15 K, from a machine-learned potential, ±2 kJ/mol)

## COC(=O)N1CCC(CN)CC1

ion formed: atom, proton affinity (kJ/mol)
- COC(=O)N1CCC(C[NH3+])CC1: N, 926.7
- COC(=[OH+])N1CCC(CN)CC1: O, 898.0
- C[OH+]C(=O)N1CCC(CN)CC1: O, 783.9

## COC(=O)N1CCC(CO)CC1

- COC(=[OH+])N1CCC(CO)CC1: O, 898.5
- C[OH+]C(=O)N1CCC(CO)CC1: O, 782.7

## COC(=O)N1CCC(Cc2ccccc2)CC1

- COC(=[OH+])N1CCC(Cc2ccccc2)CC1: O, 896.0
- C[OH+]C(=O)N1CCC(Cc2ccccc2)CC1: O, 805.7